**Geometry of O=C(CCC[C@@H]1CCN1)O/N=C\n1c(O)nnc1F, C10H14FN5O3 (calculated, isolated molecules, Å, at the energy minimum)**

Rotational constants (GHz): 0.636, 0.265, 0.234

33
C10H14FN5O3
O -1.971 -1.786 -0.701
H 0.311 -1.458 3.149
N -1.380 0.204 -2.266
H -1.791 -2.292 1.919
C 0.466 2.462 -0.773
C 2.300 -1.508 1.233
N 0.678 4.317 -1.925
C 0.140 3.438 -2.672
H -1.981 -1.068 3.160
N -0.078 2.227 -2.051
H 2.531 -2.157 -0.856
H -0.404 1.074 -3.771
N 0.909 3.680 -0.692
O -1.710 0.457 -0.923
H -3.403 -0.479 1.321
H 0.297 -1.448 -0.939
H 0.488 -2.714 0.990
H 2.894 -0.425 -0.655
H 2.863 -2.356 1.607
C -0.625 1.129 -2.715
C -2.014 -0.685 -0.233
C -0.061 -1.027 2.215
F -0.228 3.585 -3.925
C 2.305 -1.259 -0.281
C -1.575 -1.251 2.165
C -2.328 -0.341 1.194
N 0.840 -0.983 -0.220
H 0.591 0.607 -0.091
H 0.163 0.042 2.256
C 0.771 -1.666 1.119
O 0.538 1.586 0.196
H -2.096 0.706 1.374
H 2.562 -0.612 1.793